Computed bond strengths (isolated molecules, 298.15 K, some bonds left out, ±0.02 eV)

CC1CCCNCC1

{"bond": "C-C", "radicals_formed": "[CH3] + [CH]1CCCNCC1", "bond_dissociation_enthalpy_ev": 3.727}
{"bond": "C-H", "radicals_formed": "CC1CC[CH]NCC1 + [H]", "bond_dissociation_enthalpy_ev": 3.874}
{"bond": "C-H", "radicals_formed": "CC1C[CH]NCCC1 + [H]", "bond_dissociation_enthalpy_ev": 3.897}
{"bond": "N-H", "radicals_formed": "CC1CCC[N]CC1 + [H]", "bond_dissociation_enthalpy_ev": 4.056}
{"bond": "C-H", "radicals_formed": "C[C]1CCCNCC1 + [H]", "bond_dissociation_enthalpy_ev": 4.107}
{"bond": "C-H", "radicals_formed": "CC1C[CH]CNCC1 + [H]", "bond_dissociation_enthalpy_ev": 4.149}
{"bond": "C-H", "radicals_formed": "CC1[CH]CCNCC1 + [H]", "bond_dissociation_enthalpy_ev": 4.182}
{"bond": "C-H", "radicals_formed": "CC1[CH]CNCCC1 + [H]", "bond_dissociation_enthalpy_ev": 4.202}
{"bond": "C-H", "radicals_formed": "[CH2]C1CCCNCC1 + [H]", "bond_dissociation_enthalpy_ev": 4.404}

CC(=N)OCC1CC1

{"bond": "C-O", "radicals_formed": "CC(=N)[O] + [CH2]C1CC1", "bond_dissociation_enthalpy_ev": 3.362}
{"bond": "C-C", "radicals_formed": "[CH3] + N=[C]OCC1CC1", "bond_dissociation_enthalpy_ev": 4.112}
{"bond": "C-H", "radicals_formed": "CC(=N)O[CH]C1CC1 + [H]", "bond_dissociation_enthalpy_ev": 4.172}
{"bond": "C-H", "radicals_formed": "[CH2]C(=N)OCC1CC1 + [H]", "bond_dissociation_enthalpy_ev": 4.184}
{"bond": "C-O", "radicals_formed": "C[C]=N + [O]CC1CC1", "bond_dissociation_enthalpy_ev": 4.232}
{"bond": "N-H", "radicals_formed": "CC(=[N])OCC1CC1 + [H]", "bond_dissociation_enthalpy_ev": 4.246}
{"bond": "C-C", "radicals_formed": "[CH2]OC(C)=N + [CH]1CC1", "bond_dissociation_enthalpy_ev": 4.266}
{"bond": "C-H", "radicals_formed": "CC(=N)OC[C]1CC1 + [H]", "bond_dissociation_enthalpy_ev": 4.669}
{"bond": "C-H", "radicals_formed": "CC(=N)OCC1[CH]C1 + [H]", "bond_dissociation_enthalpy_ev": 4.728}

C=CCC(O)=CC(C)=O

{"bond": "C-H", "radicals_formed": "C=C[CH]C(O)=CC(C)=O + [H]", "bond_dissociation_enthalpy_ev": 3.367}
{"bond": "C-C", "radicals_formed": "C=CCC(O)=C[C]=O + [CH3]", "bond_dissociation_enthalpy_ev": 3.855}
{"bond": "C-C", "radicals_formed": "[CH]=C + [CH2]C(O)=CC(C)=O", "bond_dissociation_enthalpy_ev": 3.861}
{"bond": "O-H", "radicals_formed": "C=CCC([O])=CC(C)=O + [H]", "bond_dissociation_enthalpy_ev": 4.137}
{"bond": "C-H", "radicals_formed": "[CH2]C(=O)C=C(O)CC=C + [H]", "bond_dissociation_enthalpy_ev": 4.163}
{"bond": "C-H", "radicals_formed": "C=[C]CC(O)=CC(C)=O + [H]", "bond_dissociation_enthalpy_ev": 4.703}
{"bond": "C-C", "radicals_formed": "[CH]=C(O)CC=C + C[C]=O", "bond_dissociation_enthalpy_ev": 4.740}
{"bond": "C-H", "radicals_formed": "[CH]=CCC(O)=CC(C)=O + [H]", "bond_dissociation_enthalpy_ev": 4.832}
{"bond": "C-H", "radicals_formed": "C=CCC(O)=[C]C(C)=O + [H]", "bond_dissociation_enthalpy_ev": 5.045}
{"bond": "C-O", "radicals_formed": "C=CC[C]=CC(C)=O + [OH]", "bond_dissociation_enthalpy_ev": 5.195}

O=C(O)CC(=O)CO

{"bond": "C-H", "radicals_formed": "O=C(O)CC(=O)[CH]O + [H]", "bond_dissociation_enthalpy_ev": 3.464}
{"bond": "C-C", "radicals_formed": "[CH2]C(=O)O + O=[C]CO", "bond_dissociation_enthalpy_ev": 3.476}
{"bond": "C-C", "radicals_formed": "O=[C]CC(=O)O + [CH2]O", "bond_dissociation_enthalpy_ev": 3.599}
{"bond": "C-C", "radicals_formed": "O=[C]O + [CH2]C(=O)CO", "bond_dissociation_enthalpy_ev": 3.653}
{"bond": "C-O", "radicals_formed": "[CH2]C(=O)CC(=O)O + [OH]", "bond_dissociation_enthalpy_ev": 3.875}
{"bond": "C-H", "radicals_formed": "O=C(O)[CH]C(=O)CO + [H]", "bond_dissociation_enthalpy_ev": 3.992}
{"bond": "O-H", "radicals_formed": "[O]CC(=O)CC(=O)O + [H]", "bond_dissociation_enthalpy_ev": 4.614}
{"bond": "C-O", "radicals_formed": "O=[C]CC(=O)CO + [OH]", "bond_dissociation_enthalpy_ev": 4.739}
{"bond": "O-H", "radicals_formed": "[O]C(=O)CC(=O)CO + [H]", "bond_dissociation_enthalpy_ev": 4.817}

N#CCC(F)Cl

{"bond": "C-C", "radicals_formed": "[CH2]C#N + F[CH]Cl", "bond_dissociation_enthalpy_ev": 3.549}
{"bond": "C-Cl", "radicals_formed": "N#CC[CH]F + [Cl]", "bond_dissociation_enthalpy_ev": 3.673}
{"bond": "C-H", "radicals_formed": "N#C[CH]C(F)Cl + [H]", "bond_dissociation_enthalpy_ev": 4.114}
{"bond": "C-H", "radicals_formed": "N#CC[C](F)Cl + [H]", "bond_dissociation_enthalpy_ev": 4.303}
{"bond": "C-F", "radicals_formed": "N#CC[CH]Cl + [F]", "bond_dissociation_enthalpy_ev": 4.805}
{"bond": "C-C", "radicals_formed": "[C]#N + [CH2]C(F)Cl", "bond_dissociation_enthalpy_ev": 5.108}

COC1CCCC(S)N1

{"bond": "C-S", "radicals_formed": "COC1CCC[CH]N1 + [SH]", "bond_dissociation_enthalpy_ev": 3.119}
{"bond": "C-O", "radicals_formed": "[CH3] + [O]C1CCCC(S)N1", "bond_dissociation_enthalpy_ev": 3.675}
{"bond": "C-O", "radicals_formed": "C[O] + SC1CCC[CH]N1", "bond_dissociation_enthalpy_ev": 3.687}
{"bond": "S-H", "radicals_formed": "COC1CCCC([S])N1 + [H]", "bond_dissociation_enthalpy_ev": 3.825}
{"bond": "C-H", "radicals_formed": "COC1CCC[C](S)N1 + [H]", "bond_dissociation_enthalpy_ev": 3.883}
{"bond": "C-H", "radicals_formed": "CO[C]1CCCC(S)N1 + [H]", "bond_dissociation_enthalpy_ev": 4.120}
{"bond": "C-H", "radicals_formed": "[CH2]OC1CCCC(S)N1 + [H]", "bond_dissociation_enthalpy_ev": 4.151}
{"bond": "N-H", "radicals_formed": "COC1CCCC(S)[N]1 + [H]", "bond_dissociation_enthalpy_ev": 4.275}
{"bond": "C-H", "radicals_formed": "COC1C[CH]CC(S)N1 + [H]", "bond_dissociation_enthalpy_ev": 4.314}
{"bond": "C-H", "radicals_formed": "COC1CC[CH]C(S)N1 + [H]", "bond_dissociation_enthalpy_ev": 4.369}
{"bond": "C-H", "radicals_formed": "COC1[CH]CCC(S)N1 + [H]", "bond_dissociation_enthalpy_ev": 4.404}

Cc1nnnn1C(N)=O

{"bond": "C-H", "radicals_formed": "[CH2]c1nnnn1C(N)=O + [H]", "bond_dissociation_enthalpy_ev": 4.071}
{"bond": "C-N", "radicals_formed": "CC1=NN=N[N]1 + N[C]=O", "bond_dissociation_enthalpy_ev": 4.242}
{"bond": "C-N", "radicals_formed": "Cc1nnnn1[C]=O + [NH2]", "bond_dissociation_enthalpy_ev": 4.684}
{"bond": "C-C", "radicals_formed": "[CH3] + NC(=O)n1[c]nnn1", "bond_dissociation_enthalpy_ev": 5.098}
{"bond": "N-H", "radicals_formed": "Cc1nnnn1C([NH])=O + [H]", "bond_dissociation_enthalpy_ev": 5.105}

CC(=O)NC=CBr

{"bond": "C-N", "radicals_formed": "C[C]=O + [NH]C=CBr", "bond_dissociation_enthalpy_ev": 3.609}
{"bond": "C-Br", "radicals_formed": "[CH]=CNC(C)=O + [Br]", "bond_dissociation_enthalpy_ev": 3.615}
{"bond": "C-C", "radicals_formed": "[CH3] + O=[C]NC=CBr", "bond_dissociation_enthalpy_ev": 3.908}
{"bond": "N-H", "radicals_formed": "CC(=O)[N]C=CBr + [H]", "bond_dissociation_enthalpy_ev": 4.169}
{"bond": "C-H", "radicals_formed": "[CH2]C(=O)NC=CBr + [H]", "bond_dissociation_enthalpy_ev": 4.246}
{"bond": "C-H", "radicals_formed": "CC(=O)N[C]=CBr + [H]", "bond_dissociation_enthalpy_ev": 4.751}
{"bond": "C-N", "radicals_formed": "CC([NH])=O + [CH]=CBr", "bond_dissociation_enthalpy_ev": 4.815}
{"bond": "C-H", "radicals_formed": "CC(=O)NC=[C]Br + [H]", "bond_dissociation_enthalpy_ev": 4.892}